## Conformers (calculated, gas phase, atoms numbered as in the SMILES, hydrogens last, machine-learned potential, ±0.1 kcal/mol)

### CC(=O)O/C=N\C(=O)CC(F)F

{"conformer": "1", "shape": "C1-C2-O4-C5 180°; C2-O4-C5-N6 -179°; C5-N6-C7-O8 -90°; N6-C7-C9-C10 -149°; C7-C9-C10-F11 -173°", "delta_e_kcal_per_mol": 0.00}
{"conformer": "2", "shape": "C1-C2-O4-C5 -179°; C2-O4-C5-N6 -179°; C5-N6-C7-O8 -90°; N6-C7-C9-C10 -161°; C7-C9-C10-F11 -172°", "delta_e_kcal_per_mol": 0.00}
{"conformer": "3", "shape": "C1-C2-O4-C5 -178°; C2-O4-C5-N6 178°; C5-N6-C7-O8 73°; N6-C7-C9-C10 34°; C7-C9-C10-F11 177°", "delta_e_kcal_per_mol": 0.62}
{"conformer": "4", "shape": "C1-C2-O4-C5 177°; C2-O4-C5-N6 -175°; C5-N6-C7-O8 -81°; N6-C7-C9-C10 -78°; C7-C9-C10-F11 -53°", "delta_e_kcal_per_mol": 1.50}

### CC(=O)Cc1cccnc1-c1ccco1

{"conformer": "1", "shape": "C1-C2-C4-C5 -166°; C2-C4-C5-C6 -109°; N9-C10-C11-C12 0°", "delta_e_kcal_per_mol": 0.00}
{"conformer": "2", "shape": "C1-C2-C4-C5 17°; C2-C4-C5-C6 -109°; N9-C10-C11-C12 -3°", "delta_e_kcal_per_mol": 0.12}
{"conformer": "3", "shape": "C1-C2-C4-C5 59°; C2-C4-C5-C6 84°; N9-C10-C11-C12 -7°", "delta_e_kcal_per_mol": 0.89}

### CC(=O)C[C@H]1C=CCC[C@H]1c1ccccc1

{"conformer": "1", "shape": "C1-C2-C4-C5 144°; C2-C4-C5-C6 143°; C9-C10-C11-C12 -165°", "delta_e_kcal_per_mol": 0.00}
{"conformer": "2", "shape": "C1-C2-C4-C5 152°; C2-C4-C5-C6 179°; C9-C10-C11-C12 -107°", "delta_e_kcal_per_mol": 0.09}
{"conformer": "3", "shape": "C1-C2-C4-C5 -168°; C2-C4-C5-C6 66°; C9-C10-C11-C12 19°", "delta_e_kcal_per_mol": 0.31}
{"conformer": "4", "shape": "C1-C2-C4-C5 -169°; C2-C4-C5-C6 70°; C9-C10-C11-C12 -98°", "delta_e_kcal_per_mol": 1.46}
{"conformer": "5", "shape": "C1-C2-C4-C5 56°; C2-C4-C5-C6 57°; C9-C10-C11-C12 25°", "delta_e_kcal_per_mol": 1.69}